Relaxed molecules, computed positions (Å). Atoms in no particular order

atom x y z
C1 1.583 0.182 -2.343
H2 0.606 -1.253 0.832
H3 3.160 0.243 -0.891
C4 -0.382 1.462 -1.812
H5 -0.296 -3.156 -0.359
C6 0.203 1.859 -0.614
O7 -0.001 0.881 3.273
C8 2.045 0.654 2.084
H9 3.136 2.087 0.911
C10 1.481 1.424 -0.264
H11 -0.339 2.506 0.063
H12 -4.080 -1.617 -0.812
C13 -1.132 -2.547 -0.702
H14 -1.670 -3.119 -1.457
H15 -0.751 -1.627 -1.149
H16 -0.149 0.310 -3.610
H17 -2.929 -0.269 -0.658
C18 2.163 0.584 -1.146
C19 -0.025 -0.753 1.555
P20 -2.274 -2.217 0.692
H21 2.577 -0.213 1.689
H22 2.127 -0.466 -3.016
C23 -1.339 -1.002 1.638
H24 2.522 0.975 3.008
C25 2.094 1.800 1.057
C26 0.305 0.620 -2.680
H27 -4.096 -0.613 0.637
H28 -1.897 -0.440 2.383
H29 1.573 2.662 1.475
H30 -1.374 1.811 -2.067
C31 -3.451 -1.060 -0.119
C32 0.610 0.291 2.401

Bonds of each atom but hydrogen, with their lengths:
C1: C18 1.390, H22 1.081, C26 1.392
C4: C6 1.391, C26 1.391, H30 1.082
C6: C4 1.391, C10 1.395, H11 1.082
O7: C32 1.217
C8: H21 1.091, H24 1.088, C25 1.540, C32 1.514
C10: C6 1.395, C18 1.396, C25 1.504
C13: H5 1.090, H14 1.089, H15 1.091, P20 1.832
C18: C1 1.390, H3 1.084, C10 1.396
C19: H2 1.082, C23 1.340, C32 1.486
P20: C13 1.832, C23 1.801, C31 1.839
C23: C19 1.340, P20 1.801, H28 1.087
C25: C8 1.540, H9 1.091, C10 1.504, H29 1.091
C26: C1 1.392, C4 1.391, H16 1.080
C31: H12 1.089, H17 1.090, P20 1.839, H27 1.090
C32: O7 1.217, C8 1.514, C19 1.486

Double bonds: O7=C32, C19=C23
Aromatic bonds: C1:C18, C1:C26, C4:C6, C4:C26, C6:C10, C10:C18

SMILES: CP(C)/C=C/C(=O)CCc1ccccc1

Atoms in the order of the SMILES: C13, P20, C31, C23, C19, C32, O7, C8, C25, C10, C18, C1, C26, C4, C6

---

atom x y z
F1 1.838 3.372 -4.079
C2 0.069 0.056 -0.018
C3 1.326 1.325 -1.890
H4 0.334 -1.296 -1.675
O5 0.976 2.269 0.079
C6 -0.086 -1.166 -0.687
H7 -2.977 -3.985 3.183
C8 -0.763 -2.212 -0.095
O9 -1.955 -3.145 1.677
N10 1.649 3.212 -0.687
C11 2.583 3.384 -2.909
C12 1.854 2.638 -1.846
H13 -0.887 -3.158 -0.601
C14 -2.504 -3.031 2.976
C15 -0.473 0.195 1.256
C16 -1.160 -0.854 1.862
H17 -1.726 -2.841 3.717
H18 -1.571 -0.715 2.849
H19 -3.251 -2.237 3.020
H20 2.736 4.415 -2.600
H21 1.333 0.640 -2.718
H22 3.541 2.915 -3.129
H23 -0.363 1.131 1.783
C24 -1.306 -2.062 1.184
C25 0.783 1.153 -0.654

Bonds of each atom but hydrogen, with their lengths:
F1: C11 1.387
C2: C6 1.402, C15 1.391, C25 1.455
C3: C12 1.416, H21 1.075, C25 1.361
O5: N10 1.389, C25 1.349
C6: C2 1.402, H4 1.081, C8 1.379
C8: C6 1.379, H13 1.080, C24 1.398
O9: C14 1.415, C24 1.355
N10: O5 1.389, C12 1.309
C11: F1 1.387, C12 1.489, H20 1.087, H22 1.089
C12: C3 1.416, N10 1.309, C11 1.489
C14: H7 1.085, O9 1.415, H17 1.091, H19 1.091
C15: C2 1.391, C16 1.393, H23 1.080
C16: C15 1.393, H18 1.078, C24 1.393
C24: C8 1.398, O9 1.355, C16 1.393
C25: C2 1.455, C3 1.361, O5 1.349

Aromatic bonds: C2:C6, C2:C15, C3:C12, C3:C25, O5:N10, O5:C25, C6:C8, C8:C24, N10:C12, C15:C16, C16:C24

SMILES: COc1ccc(-c2cc(CF)no2)cc1

Atoms in the order of the SMILES: C14, O9, C24, C8, C6, C2, C25, C3, C12, C11, F1, N10, O5, C15, C16

---

atom x y z
H1 -1.138 -0.074 1.256
C2 -0.807 -1.358 -0.507
C3 0.356 0.962 -0.766
O4 1.125 -2.628 1.442
H5 -1.362 0.926 -2.011
H6 2.029 -0.812 2.073
F7 0.499 3.605 -1.461
H8 -0.577 -2.393 -0.707
H9 1.146 1.597 -0.386
C10 0.369 -0.444 -0.317
H11 1.335 -0.929 -0.347
C12 0.067 -1.779 1.885
F13 -1.653 3.562 -1.534
H14 1.650 -2.018 3.410
C15 -0.554 1.499 -1.576
C16 -0.480 -0.841 0.866
H17 -1.693 -0.976 -0.990
F18 -0.512 3.083 -3.291
C19 1.416 -1.630 2.428
H20 -0.672 -2.288 2.495
C21 -0.544 2.937 -1.959

Bonds of each atom but hydrogen, with their lengths:
C2: H8 1.079, C10 1.501, C16 1.503, H17 1.079
C3: H9 1.082, C10 1.476, C15 1.331
O4: C12 1.427, C19 1.433
F7: C21 1.335
C10: C2 1.501, C3 1.476, H11 1.081, C16 1.509
C12: O4 1.427, C16 1.489, C19 1.462, H20 1.085
F13: C21 1.342
C15: C3 1.331, H5 1.082, C21 1.488
C16: H1 1.083, C2 1.503, C10 1.509, C12 1.489
F18: C21 1.340
C19: O4 1.433, H6 1.082, C12 1.462, H14 1.081
C21: F7 1.335, F13 1.342, C15 1.488, F18 1.340

Double bond: C3=C15

SMILES: FC(F)(F)/C=C/[C@@H]1C[C@H]1[C@@H]1CO1

Atoms in the order of the SMILES: F7, C21, F13, F18, C15, C3, C10, C2, C16, C12, C19, O4

---

atom x y z
H1 -0.584 2.988 -0.142
H2 -2.126 0.623 1.069
C3 -1.950 0.627 -0.007
O4 0.042 -1.520 -0.163
C5 1.692 -1.692 1.341
C6 -0.004 2.172 0.285
H7 -2.543 1.428 -0.449
H8 1.770 0.520 1.714
C9 0.334 -0.265 0.279
C10 -0.467 0.849 -0.317
C11 0.877 -2.373 0.494
H12 2.444 -2.124 1.977
C13 0.763 -3.754 0.199
C14 1.336 -0.318 1.199
H15 -0.146 2.185 1.365
H16 -2.295 -0.322 -0.416
H17 0.793 1.023 -2.079
C18 -0.257 0.869 -1.835
H19 1.049 2.355 0.070
H20 -0.836 1.682 -2.273
H21 -0.582 -0.067 -2.285
N22 0.687 -4.888 -0.027

Bonds of each atom but hydrogen, with their lengths:
C3: H2 1.090, H7 1.090, C10 1.531, H16 1.089
O4: C9 1.362, C11 1.363
C5: C11 1.358, H12 1.075, C14 1.426
C6: H1 1.088, C10 1.525, H15 1.089, H19 1.090
C9: O4 1.362, C10 1.496, C14 1.361
C10: C3 1.531, C6 1.525, C9 1.496, C18 1.533
C11: O4 1.363, C5 1.358, C13 1.417
C13: C11 1.417, N22 1.159
C14: C5 1.426, H8 1.075, C9 1.361
C18: C10 1.533, H17 1.089, H20 1.090, H21 1.088
N22: C13 1.159

Triple bond: C13#N22
Aromatic bonds: O4:C9, O4:C11, C5:C11, C5:C14, C9:C14

SMILES: CC(C)(C)c1ccc(C#N)o1

Atoms in the order of the SMILES: C6, C10, C3, C18, C9, C14, C5, C11, C13, N22, O4